**Reaction enthalpies from bond strengths, computed (gas phase, 298.15 K, bond dissociation enthalpies in kJ/mol, ±2 kJ/mol)**

CNc1ncc(Cl)nn1 + chloromethane (CCl) → Cc1ncc(Cl)nn1 + CNCl
Broken: C-N in CNc1ncc(Cl)nn1 462.4, C-Cl in chloromethane (CCl) 349.7
Formed: C-C in Cc1ncc(Cl)nn1 443.2, N-Cl in CNCl 248.8
ΔH = 812.1 - 692.0 = 120.1 kJ/mol

CNc1ncccn1 + water (O) → methanol (CO) + Nc1ncccn1
Broken: C-N in CNc1ncccn1 359.4, O-H in water (O) 496.4
Formed: C-O in methanol (CO) 384.1, N-H in Nc1ncccn1 436.1
ΔH = 855.8 - 820.2 = 35.6 kJ/mol